Effects of one substituent (calculated, isolated molecules, 298.15 K, from a machine-learned potential, ±0.6 kcal/mol):

Bond dissociation enthalpy

substituent	molecule	product	bond dissociation enthalpy (kcal/mol)
dimethylamino	CN(C)COC(=O)c1cccc(N(C)C)c1	[CH2]N(C)C + CN(C)c1cccc(C([O])=O)c1	85.1
amino	CN(C)COC(=O)c1cccc(N)c1	[CH2]N(C)C + Nc1cccc(C([O])=O)c1	85.3
tert-butyl	CN(C)COC(=O)c1cccc(C(C)(C)C)c1	[CH2]N(C)C + CC(C)(C)c1cccc(C([O])=O)c1	85.4
isopropyl	CC(C)c1cccc(C(=O)OCN(C)C)c1	CC(C)c1cccc(C([O])=O)c1 + [CH2]N(C)C	85.4
methoxy	COc1cccc(C(=O)OCN(C)C)c1	COc1cccc(C([O])=O)c1 + [CH2]N(C)C	85.7
hydroxymethyl	CN(C)COC(=O)c1cccc(CO)c1	[CH2]N(C)C + [O]C(=O)c1cccc(CO)c1	85.9
mercapto	CN(C)COC(=O)c1cccc(S)c1	[CH2]N(C)C + [O]C(=O)c1cccc(S)c1	86.0
acetyl	CC(=O)c1cccc(C(=O)OCN(C)C)c1	CC(=O)c1cccc(C([O])=O)c1 + [CH2]N(C)C	86.1
fluoro	CN(C)COC(=O)c1cccc(F)c1	[CH2]N(C)C + [O]C(=O)c1cccc(F)c1	86.4
carbamoyl	CN(C)COC(=O)c1cccc(C(N)=O)c1	[CH2]N(C)C + NC(=O)c1cccc(C([O])=O)c1	86.5
formyl	CN(C)COC(=O)c1cccc(C=O)c1	[CH2]N(C)C + [O]C(=O)c1cccc(C=O)c1	86.7
cyano	CN(C)COC(=O)c1cccc(C#N)c1	[CH2]N(C)C + N#Cc1cccc(C([O])=O)c1	87.2

Deprotonation enthalpy

substituent	molecule	product	deprotonation enthalpy (kcal/mol)
chloromethyl	Nc1ccc(NC(=S)NCCl)cc1	Nc1ccc([N-]C(=S)NCCl)cc1	334.4
2-hydroxyethyl	Nc1ccc(NC(=S)NCCO)cc1	Nc1ccc([N-]C(=S)NCCO)cc1	335.3
mercapto	Nc1ccc(NC(=S)NS)cc1	Nc1ccc([N-]C(=S)NS)cc1	336.9
trimethylsilyl	C[Si](C)(C)NC(=S)Nc1ccc(N)cc1	C[Si](C)(C)NC(=S)[N-]c1ccc(N)cc1	339.4
cyclobutyl	Nc1ccc(NC(=S)NC2CCC2)cc1	Nc1ccc([N-]C(=S)NC2CCC2)cc1	342.2
H	NC(=S)Nc1ccc(N)cc1	NC(=S)[N-]c1ccc(N)cc1	342.3